## Computed bond lengths and angles of OC/C=C\[C@H]1C[C@H]1C1CCC1 (isolated molecules, atoms numbered as in the SMILES, hydrogens last)

bond	length (Å)
O1-C2	1.426
C2-C3	1.494
C3=C4	1.339
C4-C5	1.473
C5-C6	1.513
C6-C7	1.497
C7-C8	1.496
C8-C9	1.547
C9-C10	1.544
C10-C11	1.544
C7-C5	1.519
C11-C8	1.546
O1-H12	0.959
C2-H13	1.089
C2-H14	1.091
C3-H15	1.084
C4-H16	1.085
C5-H17	1.080
C6-H18	1.079
C6-H19	1.081
C7-H20	1.084
C8-H21	1.091
C9-H22	1.088
C9-H23	1.091
C10-H24	1.087
C10-H25	1.089
C11-H26	1.091
C11-H27	1.088

angle	value (degrees)
O1-C2-C3	111.6
C2-C3-C4	126.6
C3-C4-C5	127.1
C4-C5-C6	119.1
C4-C5-C7	120.4
C6-C5-C7	59.2
C5-C6-C7	60.6
C6-C7-C8	121.0
C6-C7-C5	60.2
C8-C7-C5	121.5
C7-C8-C9	118.6
C7-C8-C11	119.1
C9-C8-C11	87.9
C8-C9-C10	88.1